# Bonds broken and formed, calculated (isolated molecules, 298.15 K, bond dissociation enthalpies in kJ/mol, ±2 kJ/mol)

COC(=O)CNC(=O)C(N)F + F -> FF + COC(=O)CNC(=O)CN; broken F-C in COC(=O)CNC(=O)C(N)F 434.7, F-H in F 570.3; formed F-F in FF 160.4, C-H in COC(=O)CNC(=O)CN 362.4; ΔH 1005.0 - 522.8 = 482.2 kJ/mol